Calculated forces (±9 meV/Å), one bond to hydrogen stretched or pressed. Atoms in the order of the SMILES, hydrogens last

molecule                             bond     relaxed length (Å)  length (Å)  force on H, away from its neighbour (meV/Å)  energy above the relaxed shape (meV)
C#CCOC(=O)C=C                        C8–H14   1.079               1.188       -2830                                        169
NC=C=CCN                             C5–H11   1.092               1.419       -4292                                        959
CC(=O)/C=C(\O)N(C)C                  C9–H20   1.083               0.996       3903                                         156
C#C[C@H](C=C)OC(=O)CC#N              C9–H18   1.087               0.956       6485                                         371
C=C[C@H](OC/C=C\c1ccccc1)S(C)(=O)=O  C12–H29  1.080               1.188       -2781                                        165
C=CCCC(=O)OCCC(C)=O                  C8–H21   1.086               1.302       -4074                                        541
CO[C@H](Br)CCO                       C1–H9    1.090               1.199       -2649                                        161
NC(=O)[C@H]1C=C1[C@@H]1CO1           C8–H15   1.083               1.407       -4648                                        1021